## Reaction thermochemistry, calculated (gas phase, 298.15 K, ±0.03 eV)

| reaction | type | ΔH (eV) | ΔG (eV) |
| --- | --- | --- | --- |
| NC(=O)C(O)C(=O)OCBr + Cl ⇌ NC(=O)C(O)C(=O)OCCl + Br | exchange of bromine for chlorine | 0.065 | 0.058 |
| NC(=O)C(O)C(=O)OCBr + ClCl ⇌ NC(=O)C(O)C(=O)OC(Cl)Br + Cl | chlorination of a saturated carbon | -1.040 | -1.012 |
| NC(=O)C(O)C(=O)OCBr + C ⇌ CC(O)C(=O)OCBr + NC=O | exchange of groups with methane | 0.302 | 0.158 |
| NC(=O)C(O)C(=O)OCBr + ClCl ⇌ NC(=O)C(O)(Cl)C(=O)OCBr + Cl | chlorination of a saturated carbon | -1.118 | -1.103 |
| NC(=O)C(O)C(=O)OCBr + O ⇌ N + O=C(O)C(O)C(=O)OCBr | hydrolysis of the C(=O)-N bond | 0.243 | 0.236 |
| NC(=O)C(O)C(=O)OCBr + N ⇌ NCOC(=O)C(O)C(N)=O + Br | exchange of bromine for amino | -0.159 | -0.148 |
| NC(=O)C(O)C(=O)OCBr + O ⇌ NC(=O)C(O)C(=O)O + OCBr | hydrolysis of the C(=O)-O bond | -0.163 | -0.211 |
| NC(=O)C(O)C(=O)OCBr + C ⇌ CC(=O)OCBr + NC(=O)CO | exchange of groups with methane | 0.203 | 0.007 |